Relaxed molecules: calculated positions (nm); atoms in the order of the SMILES, hydrogens last

**C=C(C)/C(C)=C\c1ccncc1**

Double bonds: C1=C2, C4=C6
Aromatic bonds: C7:C8, C7:C12, C8:C9, C9:N10, N10:C11, C11:C12

Angles: C1–C2–C3 122°, C1–C2–C4 121°, C3–C2–C4 116°, C2–C4–C5 115°, C2–C4–C6 125°, C5–C4–C6 120°, C4–C6–C7 129°, C6–C7–C8 119°, C6–C7–C12 125°, C8–C7–C12 117°, C7–C8–C9 120°, C8–C9–N10 124°, C9–N10–C11 116°, N10–C11–C12 124°, C7–C12–C11 119°

25
C=C(C)/C(C)=C\c1ccncc1
C -0.2605 -0.0961 -0.0281
C -0.1723 -0.0071 0.0180
C -0.1741 0.1371 -0.0240
C -0.0724 -0.0448 0.1219
C -0.1309 -0.0822 0.2552
C 0.0608 -0.0410 0.1051
C 0.1372 -0.0092 -0.0161
C 0.2673 0.0400 -0.0031
C 0.3412 0.0701 -0.1166
N 0.2962 0.0536 -0.2413
C 0.1725 0.0045 -0.2534
C 0.0904 -0.0281 -0.1464
H -0.2590 -0.1993 0.0044
H -0.3354 -0.0678 -0.1009
H -0.1920 0.2012 0.0624
H -0.0782 0.1667 -0.0665
H -0.2522 0.1552 -0.0976
H -0.1957 -0.1694 0.2449
H -0.1931 -0.0012 0.2936
H -0.0532 -0.1047 0.3280
H 0.1220 -0.0628 0.1920
H 0.3103 0.0552 0.0950
H 0.4417 0.1092 -0.1072
H 0.1373 -0.0101 -0.3547
H -0.0079 -0.0689 -0.1646

**CC[C@@H](Cl)CCCF**

Angles: C1–C2–C3 114°, C2–C3–Cl4 110°, C2–C3–C5 113°, Cl4–C3–C5 109°, C3–C5–C6 114°, C5–C6–C7 112°, C6–C7–F8 110°

20
CC[C@@H](Cl)CCCF
C 0.0830 0.2576 -0.1702
C 0.0755 0.1728 -0.0444
C 0.0147 0.0355 -0.0661
Cl 0.1178 -0.0589 -0.1805
C -0.0020 -0.0426 0.0629
C -0.0740 -0.1754 0.0456
C -0.0971 -0.2455 0.1769
F -0.1778 -0.1672 0.2591
H 0.1484 0.2122 -0.2442
H 0.1211 0.3570 -0.1475
H -0.0159 0.2690 -0.2151
H 0.1747 0.1606 -0.0004
H 0.0134 0.2230 0.0304
H -0.0811 0.0447 -0.1171
H -0.0589 0.0202 0.1316
H 0.0965 -0.0585 0.1075
H -0.0159 -0.2417 -0.0187
H -0.1704 -0.1594 -0.0033
H -0.1481 -0.3408 0.1629
H -0.0035 -0.2624 0.2303

**CO[C@@](O)(C[C@@H]1CO1)C1CC1**

Angles: C1–O2–C3 115°, O2–C3–O4 111°, O2–C3–C5 106°, O2–C3–C9 111°, O4–C3–C5 112°, O4–C3–C9 108°, C5–C3–C9 110°, C3–C5–C6 118°, C5–C6–C7 126°, C5–C6–O8 118°, C7–C6–O8 60°, C6–C7–O8 60°, C6–O8–C7 61°, C3–C9–C10 121°, C3–C9–C11 120°, C10–C9–C11 60°, C9–C10–C11 60°, C9–C11–C10 60°

25
CO[C@@](O)(C[C@@H]1CO1)C1CC1
C -0.1151 0.1114 -0.1759
O 0.0047 0.0513 -0.1297
C 0.0008 0.0074 0.0053
O -0.0981 -0.0897 0.0247
C 0.1404 -0.0477 0.0345
C 0.1835 -0.1712 -0.0402
C 0.1471 -0.2051 -0.1776
O 0.0837 -0.2719 -0.0666
C -0.0288 0.1230 0.0982
C -0.1687 0.1504 0.1454
C -0.0666 0.0958 0.2409
H -0.2015 0.0485 -0.1543
H -0.1042 0.1224 -0.2835
H -0.1302 0.2098 -0.1311
H -0.0626 -0.1729 -0.0101
H 0.2131 0.0313 0.0149
H 0.1443 -0.0697 0.1412
H 0.2761 -0.2142 -0.0033
H 0.2130 -0.2691 -0.2348
H 0.0829 -0.1380 -0.2325
H 0.0343 0.2089 0.0798
H -0.2456 0.0824 0.1124
H -0.1983 0.2536 0.1558
H -0.0269 0.1614 0.3169
H -0.0773 -0.0079 0.2692

**CC(=O)NC/C(O)=C\[N+](=O)[O-]**

Double bonds: C2=O3, C6=C8, N9=O10

Angles: C1–C2–O3 122°, C1–C2–N4 117°, O3–C2–N4 121°, C2–N4–C5 121°, N4–C5–C6 112°, C5–C6–O7 115°, C5–C6–C8 127°, O7–C6–C8 118°, C6–C8–N9 124°, C8–N9–O10 120°, C8–N9–O11 116°, O10–N9–O11 124°

19
CC(=O)NC/C(O)=C\[N+](=O)[O-]
C -0.2319 -0.2051 -0.0183
C -0.1055 -0.1454 0.0362
O -0.0157 -0.2151 0.0833
N -0.0959 -0.0109 0.0340
C 0.0187 0.0559 0.0930
C 0.1426 0.0415 0.0086
O 0.2065 -0.0755 0.0198
C 0.1968 0.1346 -0.0718
N 0.1380 0.2628 -0.0962
O 0.0186 0.2816 -0.0720
O 0.2119 0.3478 -0.1444
H -0.2064 -0.2907 -0.0801
H -0.2904 -0.1340 -0.0760
H -0.2919 -0.2406 0.0653
H -0.1635 0.0442 -0.0155
H -0.0063 0.1599 0.1077
H 0.0395 0.0090 0.1891
H 0.1441 -0.1399 0.0596
H 0.2906 0.1203 -0.1224